# Calculated bond dissociation enthalpy by substituent (isolated molecules, 298.15 K, machine-learned potential, ±0.02 eV)

substituent: molecule | product | bond dissociation enthalpy (eV)
- dimethylamino: CSCNS(=O)(=O)c1cccc(N(C)C)c1 | CSCNS(=O)(=O)c1c[c]cc(N(C)C)c1 + [H] | 4.884
- tert-butyl: CSCNS(=O)(=O)c1cccc(C(C)(C)C)c1 | CSCNS(=O)(=O)c1c[c]cc(C(C)(C)C)c1 + [H] | 4.892
- amino: CSCNS(=O)(=O)c1cccc(N)c1 | CSCNS(=O)(=O)c1c[c]cc(N)c1 + [H] | 4.898
- isopropyl: CSCNS(=O)(=O)c1cccc(C(C)C)c1 | CSCNS(=O)(=O)c1c[c]cc(C(C)C)c1 + [H] | 4.899
- ethyl: CCc1cccc(S(=O)(=O)NCSC)c1 | CCc1c[c]cc(S(=O)(=O)NCSC)c1 + [H] | 4.900
- methyl: CSCNS(=O)(=O)c1cccc(C)c1 | CSCNS(=O)(=O)c1c[c]cc(C)c1 + [H] | 4.901
- acetamido: CSCNS(=O)(=O)c1cccc(NC(C)=O)c1 | CSCNS(=O)(=O)c1c[c]cc(NC(C)=O)c1 + [H] | 4.902
- methylthio: CSCNS(=O)(=O)c1cccc(SC)c1 | CSCNS(=O)(=O)c1c[c]cc(SC)c1 + [H] | 4.905
- methoxy: COc1cccc(S(=O)(=O)NCSC)c1 | COc1c[c]cc(S(=O)(=O)NCSC)c1 + [H] | 4.906
- H: CSCNS(=O)(=O)c1ccccc1 | CSCNS(=O)(=O)c1c[c]ccc1 + [H] | 4.907
- vinyl: C=Cc1cccc(S(=O)(=O)NCSC)c1 | C=Cc1c[c]cc(S(=O)(=O)NCSC)c1 + [H] | 4.909
- hydroxy: CSCNS(=O)(=O)c1cccc(O)c1 | CSCNS(=O)(=O)c1c[c]cc(O)c1 + [H] | 4.910
- acetyl: CSCNS(=O)(=O)c1cccc(C(C)=O)c1 | CSCNS(=O)(=O)c1c[c]cc(C(C)=O)c1 + [H] | 4.911
- bromo: CSCNS(=O)(=O)c1cccc(Br)c1 | CSCNS(=O)(=O)c1c[c]cc(Br)c1 + [H] | 4.912
- ethynyl: C#Cc1cccc(S(=O)(=O)NCSC)c1 | C#Cc1c[c]cc(S(=O)(=O)NCSC)c1 + [H] | 4.917
- acetoxy: CSCNS(=O)(=O)c1cccc(OC(C)=O)c1 | CSCNS(=O)(=O)c1c[c]cc(OC(C)=O)c1 + [H] | 4.918
- formyl: CSCNS(=O)(=O)c1cccc(C=O)c1 | CSCNS(=O)(=O)c1c[c]cc(C=O)c1 + [H] | 4.918
- fluoro: CSCNS(=O)(=O)c1cccc(F)c1 | CSCNS(=O)(=O)c1c[c]cc(F)c1 + [H] | 4.921
- cyano: CSCNS(=O)(=O)c1cccc(C#N)c1 | CSCNS(=O)(=O)c1c[c]cc(C#N)c1 + [H] | 4.937
- nitro: CSCNS(=O)(=O)c1cccc([N+](=O)[O-])c1 | CSCNS(=O)(=O)c1c[c]cc([N+](=O)[O-])c1 + [H] | 4.942

- aminomethyl: COC(CN)(CBr)OC | [CH2]OC(CN)(CBr)OC + [H] | 4.146
- benzyl: COC(CBr)(Cc1ccccc1)OC | [CH2]OC(CBr)(Cc1ccccc1)OC + [H] | 4.171
- propynyl: CC#CC(CBr)(OC)OC | [CH2]OC(C#CC)(CBr)OC + [H] | 4.219
- methylsulfonyl: COC(CBr)(OC)S(C)(=O)=O | [CH2]OC(CBr)(OC)S(C)(=O)=O + [H] | 4.251
- H: COC(CBr)OC | [CH2]OC(CBr)OC + [H] | 4.278
- nitro: COC(CBr)(OC)[N+](=O)[O-] | [CH2]OC(CBr)(OC)[N+](=O)[O-] + [H] | 4.326

- fluoro: NC(CO)C(=O)NCF | N[C](CO)C(=O)NCF + [H] | 3.654
- carbamoyl: NC(=O)CNC(=O)C(N)CO | N[C](CO)C(=O)NCC(N)=O + [H] | 3.690
- 4-nitrophenyl: NC(CO)C(=O)NCc1ccc([N+](=O)[O-])cc1 | N[C](CO)C(=O)NCc1ccc([N+](=O)[O-])cc1 + [H] | 3.691
- hydroxy: NC(CO)C(=O)NCO | N[C](CO)C(=O)NCO + [H] | 3.735
- chloro: NC(CO)C(=O)NCCl | N[C](CO)C(=O)NCCl + [H] | 3.754
- methylthio: CSCNC(=O)C(N)CO | CSCNC(=O)[C](N)CO + [H] | 3.766
- bromo: NC(CO)C(=O)NCBr | N[C](CO)C(=O)NCBr + [H] | 3.772
- carboxy: NC(CO)C(=O)NCC(=O)O | N[C](CO)C(=O)NCC(=O)O + [H] | 3.780
- vinyl: C=CCNC(=O)C(N)CO | C=CCNC(=O)[C](N)CO + [H] | 3.782
- phenyl: NC(CO)C(=O)NCc1ccccc1 | N[C](CO)C(=O)NCc1ccccc1 + [H] | 3.786
- cyano: N#CCNC(=O)C(N)CO | N#CCNC(=O)[C](N)CO + [H] | 3.788
- amino: NCNC(=O)C(N)CO | NCNC(=O)[C](N)CO + [H] | 3.788
- aminomethyl: NCCNC(=O)C(N)CO | NCCNC(=O)[C](N)CO + [H] | 3.789
- methoxy: COCNC(=O)C(N)CO | COCNC(=O)[C](N)CO + [H] | 3.791
- nitro: NC(CO)C(=O)NC[N+](=O)[O-] | N[C](CO)C(=O)NC[N+](=O)[O-] + [H] | 3.791
- H: CNC(=O)C(N)CO | CNC(=O)[C](N)CO + [H] | 3.791
- trifluoromethyl: NC(CO)C(=O)NCC(F)(F)F | N[C](CO)C(=O)NCC(F)(F)F + [H] | 3.795
- benzyl: NC(CO)C(=O)NCCc1ccccc1 | N[C](CO)C(=O)NCCc1ccccc1 + [H] | 3.800
- methyl: CCNC(=O)C(N)CO | CCNC(=O)[C](N)CO + [H] | 3.809
- formyl: NC(CO)C(=O)NCC=O | N[C](CO)C(=O)NCC=O + [H] | 3.831